## Calculated conformers of COCS[C@H]1CCC[C@@H]1C=O (isolated molecules, atoms numbered as in the SMILES, hydrogens last, ±0.4 kJ/mol)

conformer	shape	relative energy (kJ/mol)
1	C1-O2-C3-S4 71°; O2-C3-S4-C5 74°; C3-S4-C5-C6 180°; C8-C9-C10-O11 -94°	0.00
2	C1-O2-C3-S4 -172°; O2-C3-S4-C5 74°; C3-S4-C5-C6 172°; C8-C9-C10-O11 -113°	1.10
3	C1-O2-C3-S4 71°; O2-C3-S4-C5 77°; C3-S4-C5-C6 175°; C8-C9-C10-O11 -120°	3.20
4	C1-O2-C3-S4 -70°; O2-C3-S4-C5 -68°; C3-S4-C5-C6 78°; C8-C9-C10-O11 -111°	3.45
5	C1-O2-C3-S4 66°; O2-C3-S4-C5 56°; C3-S4-C5-C6 64°; C8-C9-C10-O11 -114°	4.08